A distorted molecule, computed positions (Å), relaxed positions (Å), forces (eV/Å, ±0.009) and work on the way back, half of force times distance (eV). Atoms in the order of the SMILES, hydrogens last

# C=C[C@H]1C[C@@H]1c1ccccc1

atom x y z x0 y0 z0 Fx Fy Fz work
C1 -1.528 -2.574 -2.556 -1.541 -2.576 -2.547 -0.282 -0.366 0.415 0.004
C2 -0.605 -1.596 -2.407 -0.602 -1.637 -2.417 -1.111 -1.562 -0.306 0.032
C3 0.021 -1.256 -1.142 0.038 -1.265 -1.146 1.238 0.299 0.632 0.008
C4 1.529 -0.861 -1.139 1.489 -0.842 -1.140 -2.862 0.790 1.436 0.064
C5 0.435 0.186 -0.911 0.416 0.175 -0.901 0.140 -1.259 1.126 0.011
C6 0.240 0.754 0.472 0.234 0.776 0.451 -0.083 0.318 -0.694 0.011
C7 1.267 1.498 1.060 1.268 1.498 1.048 0.024 -0.828 -1.421 0.009
C8 1.107 2.090 2.260 1.095 2.091 2.293 -1.417 0.363 1.987 0.041
C9 -0.132 1.936 2.937 -0.119 1.965 2.961 1.245 1.535 1.534 0.049
C10 -1.157 1.238 2.352 -1.154 1.245 2.378 -0.862 0.306 1.464 0.019
C11 -0.988 0.675 1.125 -0.978 0.656 1.130 0.321 -1.044 -1.439 0.008
H12 -1.860 -3.193 -1.684 -1.892 -3.138 -1.693 0.351 0.721 -0.813 0.018
H13 -2.012 -2.830 -3.520 -1.975 -2.803 -3.509 0.575 0.372 0.709 0.020
H14 -0.294 -1.088 -3.294 -0.269 -1.092 -3.296 0.227 0.514 -0.345 0.002
H15 -0.297 -1.831 -0.267 -0.296 -1.816 -0.277 0.010 0.288 -0.327 0.004
H16 2.084 -1.101 -0.266 2.084 -1.145 -0.292 0.389 -0.332 0.426 0.002
H17 2.011 -0.860 -2.044 2.007 -0.829 -2.088 1.100 -0.045 -1.883 0.039
H18 0.188 0.835 -1.716 0.214 0.845 -1.729 0.006 0.496 -0.538 0.006
H19 2.185 1.587 0.520 2.214 1.590 0.529 0.490 0.049 -0.198 0.006
H20 1.889 2.656 2.726 1.905 2.647 2.742 0.247 0.151 0.062 0.002
H21 -0.252 2.439 3.956 -0.253 2.422 3.931 0.077 -0.889 -1.580 0.027
H22 -2.094 1.122 2.895 -2.099 1.140 2.893 0.171 0.056 -0.239 0.000
H23 -1.788 0.106 0.666 -1.784 0.096 0.675 0.006 0.066 -0.010 0.000

Sum of the work: 0.381 eV. Energy above the relaxed shape: 0.380 eV